**Geometry, computed (gas phase, Å, at the energy minimum)**

26
C9H15BrO
C -1.6957 3.0984 0.1861
C 0.2535 1.7700 1.0727
H -2.1314 3.9950 0.6147
H 2.3693 -2.3379 0.1478
H 1.3883 -0.5701 1.5191
O -1.6653 0.4142 1.4206
H -0.8400 -2.2497 -1.7355
C -0.4617 0.4760 1.2421
H -1.3713 -2.5108 -0.0695
C 0.3767 -0.7778 1.1630
C 1.0764 -0.3720 -1.2407
C -0.2878 2.9072 0.6136
H 1.2118 -0.8439 -2.2146
H 1.4434 -3.0827 -1.1584
H 1.3147 1.7586 1.2857
H -2.3213 2.2372 0.3691
H -0.0803 -1.5175 1.8211
H 0.4372 0.4999 -1.3816
Br -1.7088 3.4073 -1.7499
C 0.4666 -1.3734 -0.2612
C 1.3640 -2.6062 -0.1806
H 0.3588 3.7676 0.4886
C -0.9186 -1.7890 -0.7500
H 0.9597 -3.3375 0.5204
H -1.5914 -0.9360 -0.8261
H 2.0530 -0.0268 -0.8964
SMILES: CC(C)(C)CC(=O)/C=C\CBr

29
C10H16O3
H -0.9803 -1.7459 0.0510
C 0.9750 -1.4110 1.9397
C -0.7878 0.7993 -1.2570
H 0.5345 2.5151 -3.8138
H 1.8887 -0.0440 -2.0977
H 0.8411 -2.3799 2.4221
C -0.9146 -0.4780 3.2663
C -0.1907 0.7120 1.2207
H -0.2362 0.1342 3.8617
H 1.4074 -1.5781 0.9547
C -0.3662 -0.6880 1.8571
C 0.2516 0.6669 -0.2175
C -1.3550 -1.5299 1.0527
C 0.7209 1.7346 -3.0823
H -1.8864 0.0171 3.2393
H 1.6917 -0.8352 2.5261
H -1.4349 1.3291 -3.1561
O 2.0094 -0.3059 -3.0326
H 0.5711 1.2556 1.7805
H -2.3192 -1.0267 0.9588
C 1.4145 0.5914 -3.8219
H -1.0367 -1.4365 3.7717
O 1.4148 0.4916 -5.0173
C -0.5777 1.2683 -2.4968
H 1.3851 2.1069 -2.3038
H -1.7978 0.5519 -0.9583
O 1.4365 0.5142 -0.4970
H -1.1351 1.2540 1.2965
H -1.5239 -2.4833 1.5534
SMILES: CC(C)(C)CC(=O)/C=C\CC(=O)O

29
C10H15F3O
H -2.5381 -1.9047 1.2397
H -0.4595 -0.8983 1.7371
H 3.2912 2.3551 0.5658
H 3.3343 1.0448 1.7512
C -2.2153 -1.0751 0.6226
C 3.3088 1.2711 0.6843
H -2.6971 -0.8345 -1.4565
C -0.4589 0.6352 0.1616
F -5.2700 -1.0331 -1.3947
H 1.2483 0.5292 -1.9880
O -1.0006 1.0809 -0.8365
C 2.0947 0.6303 0.0163
H 0.8040 2.2963 0.4810
H 4.2300 0.8966 0.2364
C 2.1110 0.9520 -1.4756
H 0.8973 1.0713 1.7593
F -4.2583 -2.7349 -0.5417
H 1.3311 -1.3900 -0.2885
H -3.3614 0.4069 -0.4316
C 2.1548 -0.8832 0.2156
H 2.1199 -1.1443 1.2749
C -1.0336 -0.5107 0.9065
F -5.0798 -1.2163 0.7449
C 0.8316 1.2244 0.6797
C -3.1429 -0.6584 -0.4782
H 3.0858 -1.2754 -0.1948
H 2.0996 2.0300 -1.6402
C -4.4416 -1.4116 -0.4180
H 3.0147 0.5464 -1.9325
SMILES: CC(C)(C)CC(=O)/C=C\CC(F)(F)F

33
C12H20O
H 1.6364 0.3159 -0.2887
H 1.5123 -0.6540 1.1829
C -1.7275 -3.6536 -2.2079
C -1.6616 0.1718 -1.6403
H -0.3186 -3.4828 -0.4931
C -1.9386 -2.3407 -1.5131
H 1.6328 2.8733 -0.1345
H -1.6585 -3.6415 -3.2858
C -0.6043 -3.0247 -1.4277
H -1.8003 1.1031 -2.1799
H -0.4455 2.4380 2.0763
H -2.5473 -2.3709 -0.6186
H 2.9837 1.3936 3.0215
H -0.4946 0.6656 2.1090
O -0.9221 2.6065 -0.4159
H 1.5293 0.4914 3.4580
H -1.4747 -1.1886 -3.2455
C -0.7540 1.5572 0.1788
H 1.6463 3.6452 1.4464
H 0.2097 -2.5846 -1.9857
H -3.1051 -0.9734 -2.6774
C -2.0728 -1.0885 -2.3330
H -0.9610 -0.6427 0.1743
C 1.9164 0.2698 0.7642
H -2.2005 -4.5298 -1.7930
H 3.0602 2.7351 0.9010
C 1.9695 2.7617 0.8950
H 3.0044 0.2164 0.8190
C -0.1293 1.5338 1.5552
C -1.1330 0.2484 -0.4151
C 1.4149 1.4911 1.5333
C 1.8936 1.4022 2.9803
H 1.5399 2.2558 3.5601
SMILES: CC(C)(C)CC(=O)/C=C/CC1CC1

39
C16H22O
H 0.5192 0.2634 -0.6956
C 2.1210 -2.0414 1.1043
H 2.8079 -1.7869 1.9024
H -1.9465 3.2272 -0.5805
H -0.0071 2.5223 -3.5965
H 3.6267 -1.9299 -0.4178
C 0.2879 -2.1786 2.8232
H -1.8764 -0.3025 2.4903
H 0.4841 1.3633 1.5154
C -0.5374 1.0159 1.6120
C -0.3559 2.9666 -2.6631
H -0.6799 -2.6748 2.9125
C 0.1523 -0.7158 3.2824
C 0.7821 -2.2936 1.4067
H -0.1618 -0.7087 4.3287
C -0.8409 0.0226 2.4518
C -0.6230 1.8789 -1.6249
O -2.7540 1.3700 0.8733
H -1.1275 -2.8127 0.5826
H -1.8859 0.1169 -1.4476
C -1.7057 0.9357 -2.1441
H -1.2620 3.5356 -2.8750
H -2.6495 1.4620 -2.2894
C -1.1028 2.5820 -0.3344
H 0.4095 3.6613 -2.3129
H -0.3120 -2.9657 -1.7395
C -0.0845 -2.6207 0.3651
H 1.4536 1.7376 -0.9942
H 1.1249 -0.2242 3.2250
C 0.3751 -2.7074 -0.9456
C -1.5727 1.6346 0.7437
C 1.7119 -2.4604 -1.2331
H 2.0712 -2.5268 -2.2502
H -0.2879 3.2017 0.0498
H 1.0182 0.6698 -2.3305
C 0.6652 1.0923 -1.3883
H 0.9763 -2.6922 3.4964
C 2.5847 -2.1234 -0.2034
H -1.3985 0.5062 -3.0988
SMILES: CC(C)(C)CC(=O)/C=C/CCc1ccccc1

32
C10H18O3S
C 0.3190 -0.7749 2.1416
H 1.0851 -1.6180 3.9804
H 0.5567 2.5793 -1.5105
H 1.9169 2.4598 -2.6755
H 0.9312 -2.5214 0.9966
C 1.3052 -1.5279 1.2503
H 1.8310 0.5307 2.9501
H 0.1888 1.1654 3.1036
H 1.3530 1.0016 -1.8099
H 2.2566 -1.6510 1.7680
C -1.0321 0.0043 0.1176
O -1.0603 1.2210 0.0273
S -0.0380 1.6576 -3.5928
H -1.4832 -1.6787 1.3636
C 0.8663 0.6165 2.4488
O 0.5778 0.7058 -4.4732
C -1.0687 -0.6735 1.4662
C 0.1364 -1.5443 3.4477
H -0.2264 -2.5557 3.2592
C -0.9306 -0.8779 -1.0735
H -1.7273 -0.0883 2.1088
H -2.1599 0.8147 -3.6691
C 1.0575 1.9534 -2.2422
C -1.4518 0.8620 -2.8407
C -1.1140 -0.5045 -2.3489
H -1.0010 -1.2579 -3.1179
H -0.7155 -1.9199 -0.8753
H -0.5791 -1.0411 4.0990
H 1.0022 1.2062 1.5433
O -0.4802 2.9221 -4.1002
H -1.8181 1.5250 -2.0639
H 1.5023 -0.9904 0.3213
SMILES: CC(C)(C)CC(=O)/C=C\CS(C)(=O)=O